Computed electron affinities of radicals (isolated molecules, 298.15 K, from a machine-learned potential, ±2 kJ/mol):

| radical | anion | electron affinity (kJ/mol) |
| --- | --- | --- |
| [C]#CC(CS)CCC=C | [C-]#CC(CS)CCC=C | 321.7 |
| C#CC(C[S])CCC=C | C#CC(C[S-])CCC=C | 226.2 |